## Pair of linked rings of single atoms of Al and O, Al12O12, computed

Start (Å):
O (4.09, 0.13, -0.05); Al (3.15, 2.00, 0.05); Al (1.99, 3.17, -0.08); O (-0.05, 3.80, -0.02); O (-2.04, 3.41, 0.02); Al (-3.21, 1.74, 0.04); O (-3.69, 0.02, 0.07); Al (-3.30, -1.84, -0.09); Al (-2.01, -3.47, -0.08); Al (0.08, -3.69, -0.01); O (1.78, -3.17, 0.07); Al (3.29, -1.85, -0.00); Al (7.79, 0.00, 0.08); Al (7.13, -0.05, 1.93); O (5.85, -0.09, 3.23); O (3.99, -0.01, 3.82); O (2.01, -0.01, 3.41); O (0.60, 0.07, 1.86); Al (0.23, -0.03, 0.03); Al (0.74, 0.08, -1.88); O (2.01, -0.01, -3.51); O (3.88, -0.12, -3.79); O (5.78, 0.03, -3.22); Al (7.11, -0.11, -1.91)

Relaxed: Al10O10 and 2 AlO
Energy released: 5145 kJ/mol, ±2%

Heated to 2200 K, 1.5 ps at each temperature: Al12O12